## Electron affinities of radicals, calculated (gas phase, 298.15 K, from a machine-learned potential, ±2 kJ/mol)

radical	anion	electron affinity (kJ/mol)
CC(=O)C1CCC=C1[S]	CC(=O)C1CCC=C1[S-]	232.1
[CH2]C(=O)CC1=CCCC1	[CH2-]C(=O)CC1=CCCC1	186.5
CC(=O)[CH]C1=CCCC1	CC(=O)[CH-]C1=CCCC1	165.4
[CH2]C(=O)CC1C=CCC1	[CH2-]C(=O)CC1C=CCC1	186.0
CC(=O)[CH]C1C=CCC1	CC(=O)[CH-]C1C=CCC1	173.7
[CH2]C(=O)NC1C=CCC1	[CH2-]C(=O)NC1C=CCC1	148.5
CC(=O)[N]C1C=CCC1	CC(=O)[N-]C1C=CCC1	261.2
[CH2]C(=O)OC1=CCCC1	[CH2-]C(=O)OC1=CCCC1	194.9
[CH2]C(=O)OC1C=CCC1	[CH2-]C(=O)OC1C=CCC1	170.4